# Proton affinities, computed (gas phase, 298.15 K, ±0.5 kcal/mol)

## CCc1cnccc1Br

ion formed	atom	proton affinity (kcal/mol)
CCc1c[nH+]ccc1Br	N	223.4

## CSc1c[nH]c(-c2ccccc2)n1

ion formed	atom	proton affinity (kcal/mol)
CSc1c[nH]c(-c2ccccc2)[nH+]1	N	232.5
C[SH+]c1c[nH]c(-c2ccccc2)n1	S	208.4

## CC(=O)OC1CCCC1Cl

ion formed	atom	proton affinity (kcal/mol)
CC(=[OH+])OC1CCCC1Cl	O	201.5
CC(=O)[OH+]C1CCCC1Cl	O	185.0

## COCC=C[N+](=O)[O-]

ion formed	atom	proton affinity (kcal/mol)
C[OH+]CC=C[N+](=O)[O-]	O	196.0

## CCC1CC(NN)CCN1

ion formed	atom	proton affinity (kcal/mol)
CCC1CC(NN)CC[NH2+]1	N	234.5
CCC1CC([NH2+]N)CCN1	N	223.4
CCC1CC(N[NH3+])CCN1	N	216.5

## CC(=O)Oc1ccc(S(C)(=O)=O)nc1

ion formed	atom	proton affinity (kcal/mol)
CC(=O)Oc1ccc(S(C)(=O)=O)[nH+]c1	N	216.7
CC(=O)Oc1ccc(S(C)(=O)=[OH+])nc1	O	202.6
CC(=[OH+])Oc1ccc(S(C)(=O)=O)nc1	O	187.9

## Cc1cc(C2CO2)[nH]n1

ion formed	atom	proton affinity (kcal/mol)
Cc1cc(C2CO2)[nH][nH+]1	N	221.4

## NC([SiH3])C(=O)O

ion formed	atom	proton affinity (kcal/mol)
[NH3+]C([SiH3])C(=O)O	N	214.3
NC([SiH3])C(O)=[OH+]	O	204.3